Computed reaction thermochemistry (isolated molecules, 298.15 K, from a machine-learned potential, ±0.03 eV)

| reaction | ΔH (eV) | Gibbs energy of reaction (eV) |
| --- | --- | --- |
| NCC1CCCC(N)C1 + Br → NCC1CCCC(Br)C1 + N | -0.248 | -0.276 |
| NCC1CC=CCC1 + Br → NCC1CCCC(Br)C1 | -0.799 | -0.323 |